Computed enthalpies of isomers (gas phase, 298.15 K):

C9H8O3 (±2 kJ/mol)

isomer	relative enthalpy (kJ/mol)
COc1cc2ccc(O)cc2o1	0
COc1ccc(C(=O)C=O)cc1	24

C8H11F3OS (±1 kJ/mol)

isomer	relative enthalpy (kJ/mol)
CS[C@H]1C[C@H](C(F)(F)F)CCC1=O	0
CS[C@H]1C[C@@H](C(F)(F)F)CCC1=O	10

C8H10FNOS (±0.9 kJ/mol)

isomer	relative enthalpy (kJ/mol)
CO/C(Cc1cccs1)=N/CF	0
CO/C(Cc1cccs1)=N\CF	16

C12H12N2O2 (±1.1 kJ/mol)

isomer	relative enthalpy (kJ/mol)
N#CC[C@H](O)/C=C\C(=O)c1ccc(N)cc1	0
N#CC[C@H](O)/C=C/C(=O)c1ccc(N)cc1	6

C5H6F4O (±0.8 kJ/mol)

isomer	relative enthalpy (kJ/mol)
FC(F)/C=C/OCC(F)F	0
FC(F)/C=C\OCC(F)F	4

C16H16N2O3S (±1.3 kJ/mol)

isomer	relative enthalpy (kJ/mol)
NC(=O)c1ccc2cc(C(=O)[C@H]3CC[C@@H](NO)S3)ccc2c1	0
NC(=O)c1ccc2cc(C(=O)[C@H]3CC[C@H](NO)S3)ccc2c1	1

C12H8N4S (±1.1 kJ/mol)

isomer	relative enthalpy (kJ/mol)
C(=N\c1ncc2csnc2n1)/c1ccccc1	0
C(=N/c1ncc2csnc2n1)/c1ccccc1	21

C11H12O2S (±1 kJ/mol)

isomer	relative enthalpy (kJ/mol)
O=C1[C@H](Oc2ccccc2)CC[C@H]1S	0
O=C1[C@H](S)CC[C@@H]1Oc1ccccc1	2